## Reaction thermochemistry (calculated, isolated molecules, 298.15 K, ±3 kJ/mol)

reaction	type	heat of reaction (kJ/mol)	Gibbs energy of reaction (kJ/mol)
O=C(CCO)C(Br)CO -> O=C(C=CO)CCO + Br (hydrogen bromide)	reverse of the addition of hydrogen bromide to the C=C bond	5.9	-36.6
O=C(CCO)C1CC=CCC1O -> O=C(C=CO)CCO + C=CC=C (1,3-butadiene)	reverse of the Diels-Alder reaction with 1,3-butadiene	118.4	58.8
OC=CC(O)CCc1ccccc1 -> O=C(C=CO)CCc1ccccc1 + [H][H] (hydrogen)	reverse of the hydrogenation of the C=O bond	19.8	-15.9
O=C(CCc1ccccc1)C(Br)C(O)Br -> O=C(C=CO)CCc1ccccc1 + BrBr (bromine)	reverse of the addition of bromine to the C=C bond	70.5	23.8